Calculated conformers of C[C@H](CC[C@@H]1CCCC[C@H]2CC[C@H]2C1)OC1OCCO1 (isolated molecules, atoms numbered as in the SMILES, hydrogens last, ±0.004 eV)

conformer	shape	relative energy (eV)
1	C1-C2-C3-C4 173°; C2-C3-C4-C5 80°; C3-C4-C5-C6 -167°; C1-C2-O15-C16 -93°; C2-O15-C16-O17 77°	0.000
2	C1-C2-C3-C4 67°; C2-C3-C4-C5 177°; C3-C4-C5-C6 -70°; C1-C2-O15-C16 -130°; C2-O15-C16-O17 -57°	0.003
3	C1-C2-C3-C4 64°; C2-C3-C4-C5 171°; C3-C4-C5-C6 -173°; C1-C2-O15-C16 -89°; C2-O15-C16-O17 170°	0.017
4	C1-C2-C3-C4 177°; C2-C3-C4-C5 -172°; C3-C4-C5-C6 -57°; C1-C2-O15-C16 -103°; C2-O15-C16-O17 68°	0.056
5	C1-C2-C3-C4 177°; C2-C3-C4-C5 -173°; C3-C4-C5-C6 -57°; C1-C2-O15-C16 -96°; C2-O15-C16-O17 71°	0.056